Conformers of C=C[C@H]1C[C@@H](C(C)=O)CC[C@@H]1CN, calculated (isolated molecules, atoms numbered as in the SMILES, hydrogens last, machine-learned potential, ±0.1 kcal/mol)

conformer	shape	energy above the lowest (kcal/mol)
1	C1-C2-C3-C4 119°; C4-C5-C6-C7 -152°; C10-C11-C12-N13 -62°; C11-C12-N13-H31 -163°; C2 on C3 equatorial; C6 on C5 equatorial; C12 on C11 equatorial	0.00
2	C1-C2-C3-C4 113°; C4-C5-C6-C7 -71°; C10-C11-C12-N13 61°; C11-C12-N13-H31 -74°; C2 on C3 equatorial; C6 on C5 equatorial; C12 on C11 equatorial	0.17
3	C1-C2-C3-C4 113°; C4-C5-C6-C7 45°; C10-C11-C12-N13 -68°; C11-C12-N13-H31 163°; C2 on C3 equatorial; C6 on C5 equatorial; C12 on C11 equatorial	0.42
4	C1-C2-C3-C4 113°; C4-C5-C6-C7 -175°; C10-C11-C12-N13 159°; C11-C12-N13-H31 -167°; C2 on C3 equatorial; C6 on C5 equatorial; C12 on C11 equatorial	0.69
5	C1-C2-C3-C4 -13°; C4-C5-C6-C7 -153°; C10-C11-C12-N13 -69°; C11-C12-N13-H31 -172°; C2 on C3 equatorial; C6 on C5 equatorial; C12 on C11 equatorial	0.85